Reaction thermochemistry (computed, isolated molecules, 298.15 K, ±0.8 kcal/mol):

| reaction | type | heat of reaction (kcal/mol) |
| --- | --- | --- |
| CC(=O)c1cccc(CCC(F)(F)F)c1 + O = CC(O)(O)c1cccc(CCC(F)(F)F)c1 | hydration of the carbonyl group | -3.2 |
| CC(=O)c1cccc(CCC(F)(F)F)c1 + ClCl = CC(=O)c1cc(CCC(F)(F)F)ccc1Cl + Cl | chlorination of the aromatic ring | -25.0 |
| CC(=O)c1cccc(CCC(F)(F)F)c1 + C#N = CC(O)(C#N)c1cccc(CCC(F)(F)F)c1 | addition of hydrogen cyanide to the carbonyl group | -7.8 |
| CC(=O)c1cccc(CCC(F)(F)F)c1 + ClCl = O=C(CCl)c1cccc(CCC(F)(F)F)c1 + Cl | chlorination of a saturated carbon | -24.1 |
| CC(=O)c1cccc(CCC(N)=O)c1 + O[N+](=O)[O-] = CC(=O)c1cc(CCC(N)=O)ccc1[N+](=O)[O-] + O | nitration of the aromatic ring with nitric acid | -24.9 |
| CC(=O)c1cccc(CCC(N)=O)c1 + O[N+](=O)[O-] = CC(=O)c1ccc([N+](=O)[O-])c(CCC(N)=O)c1 + O | nitration of the aromatic ring with nitric acid | -28.6 |
| CC(=O)c1cccc(CCC(N)=O)c1 + C#N = CC(O)(C#N)c1cccc(CCC(N)=O)c1 | addition of hydrogen cyanide to the carbonyl group | -7.8 |
| CC(=O)c1cccc(CCC(N)=O)c1 + ClCl = CC(=O)c1cccc(CCC(N)=O)c1Cl + Cl | chlorination of the aromatic ring | -25.2 |
| CC(=O)c1cccc(CCC2CC2)c1 + [H][H] = CC(O)c1cccc(CCC2CC2)c1 | hydrogenation of the C=O bond | -12.0 |
| CC(=O)c1cccc(CCC2CC2)c1 + [H][H] = CCCCCc1cccc(C(C)=O)c1 | opening of the three-membered ring with hydrogen | -35.8 |
| CC(=O)c1cccc(CCC2CC2)c1 + [H][H] = CC(=O)c1cccc(CCC(C)C)c1 | opening of the three-membered ring with hydrogen | -37.3 |
| CC(=O)c1cccc(CCC2CC2)c1 + C = CC1CC1 + CCc1cccc(C(C)=O)c1 | exchange of groups with methane | 3.5 |